Computed isomers (isolated molecules, 298.15 K, ±0.6 kcal/mol):

**C13H11NO3**

isomer,enthalpy above the lowest of these (kcal/mol)
COC(=O)c1ccc2ccc(C(C)=O)nc2c1,2.7
COc1ccc(-c2ccc([N+](=O)[O-])cc2)cc1,82.4
O=[N+]([O-])c1ccc(-c2ccc(CO)cc2)cc1,76.6
O=C(Cc1cc[nH]c1C(=O)O)c1ccccc1,0.8
COc1cccc(-c2ccc([N+](=O)[O-])cc2)c1,82.4
CC(=O)Oc1ccc2ccc(C(C)=O)cc2n1,0.0
COc1ccc(-c2cccc([N+](=O)[O-])c2)cc1,82.6
CC(=O)Oc1ccc2ccc(C(C)=O)nc2c1,2.9
COC(=O)c1ccc2ccc(C(C)=O)cc2n1,6.0
C=C(C)c1ccc(-c2ccc([N+](=O)[O-])cc2)o1,92.0
O=[N+]([O-])c1ccc(-c2cccc(CO)c2)cc1,76.9
COc1c(-c2ccccc2)cccc1[N+](=O)[O-],89.9

**C4H4F4O2**

isomer,enthalpy above the lowest of these (kcal/mol)
FC[C@H]1O[C@@H]1OC(F)(F)F,42.6
O=C(O)[C@H](F)CC(F)(F)F,0.0